# Computed vibrations of NN[C@H]1CCC[C@@H]1O[C@H]1CCc2nc[nH]c2O1, C11H18N4O2 (isolated molecules, harmonic)

Vibrational wavenumbers, cm⁻¹: 17, 36, 61, 76, 103, 116, 136, 174, 212, 248, 265, 271, 321, 334, 406, 417, 439, 456, 486, 520, 548, 608, 639, 651, 666, 686, 719, 757, 776, 787, 834, 857, 875, 925, 927, 948, 953, 970, 982, 996, 1001, 1035, 1041, 1078, 1088, 1097, 1133, 1155, 1161, 1184, 1192, 1198, 1208, 1226, 1241, 1261, 1267, 1291, 1299, 1301, 1314, 1333, 1337, 1350, 1368, 1375, 1378, 1394, 1398, 1417, 1439, 1478, 1494, 1497, 1500, 1502, 1505, 1524, 1543, 1670, 1679, 2947, 3004, 3050, 3053, 3053, 3059, 3065, 3070, 3096, 3103, 3116, 3125, 3134, 3265, 3451, 3471, 3582, 3680
Zero-point energy: 792.4 kJ/mol
Entropy at 298.15 K (vibrations below 60 cm^-1 counted as 60): 521.5 J/(mol K)
Rotational constants (GHz): 0.884, 0.290, 0.249